## Bonds broken and formed (computed, gas phase, 298.15 K, bond dissociation enthalpies in kJ/mol, from a machine-learned potential, ±3 kJ/mol)

COC1CCN(Cc2ccccc2)CC1 + O → COC1CCN(CO)CC1 + c1ccccc1; broken C-C in COC1CCN(Cc2ccccc2)CC1 399.3, O-H in O 496.4; formed C-O in COC1CCN(CO)CC1 378.0, C-H in c1ccccc1 471.0; ΔH 895.7 - 849.0 = 46.7 kJ/mol